Conformers, calculated (gas phase, atoms numbered as in the SMILES, hydrogens last, ±0.4 kJ/mol)

C[C@H](Cl)CC[C@](C)(CB(O)O)/C(=C\c1onnc1Cl)C(=O)O:

conformer: shape | relative energy (kJ/mol)
1: C1-C2-C4-C5 -64°; C2-C4-C5-C6 -170°; C4-C5-C6-C7 60°; C5-C6-C8-B9 -171°; C6-C8-B9-O10 -172° | 0.00
2: C1-C2-C4-C5 58°; C2-C4-C5-C6 177°; C4-C5-C6-C7 -67°; C5-C6-C8-B9 -179°; C6-C8-B9-O10 -94° | 9.63
3: C1-C2-C4-C5 -173°; C2-C4-C5-C6 -173°; C4-C5-C6-C7 -60°; C5-C6-C8-B9 -66°; C6-C8-B9-O10 -94° | 14.65
4: C1-C2-C4-C5 -174°; C2-C4-C5-C6 -171°; C4-C5-C6-C7 75°; C5-C6-C8-B9 73°; C6-C8-B9-O10 -131° | 15.55

C[C@H](Cl)CC[C@@](C)(CB(O)O)/C(=C\c1onnc1Cl)C(=O)O:

1: C1-C2-C4-C5 66°; C2-C4-C5-C6 -167°; C4-C5-C6-C7 -51°; C5-C6-C8-B9 63°; C6-C8-B9-O10 -97° | 0.00
2: C1-C2-C4-C5 -61°; C2-C4-C5-C6 -165°; C4-C5-C6-C7 -48°; C5-C6-C8-B9 178°; C6-C8-B9-O10 83° | 3.50
3: C1-C2-C4-C5 -173°; C2-C4-C5-C6 -179°; C4-C5-C6-C7 69°; C5-C6-C8-B9 -73°; C6-C8-B9-O10 -111° | 4.72